Electron affinities of radicals, calculated (gas phase, 298.15 K, ±1.8 kJ/mol)

radical: anion, electron affinity (kJ/mol)
[CH2]C(=O)C(C)(N)O: [CH2-]C(=O)C(C)(N)O, 220
CC(=O)C(C)([NH])O: CC(=O)C(C)([NH-])O, 154